Calculated positions (Å), relaxed positions (Å), forces (eV/Å, ±0.009) and work on the way back, half of force times distance (eV), a distorted molecule. Atoms in the order of the SMILES, hydrogens last

C=CO[C@@H](/C=C\N)NC(C)=O:

23
positions, relaxed positions, forces, work
C -0.137 -0.574 -2.771 -0.137 -0.574 -2.771 2.221 0.805 -0.594 0.000
C 1.148 -0.107 -2.591 1.094 -0.127 -2.528 -5.156 -1.885 4.642 0.304
O 1.693 0.079 -1.322 1.693 0.079 -1.322 0.539 0.202 -0.969 0.000
C 0.922 -0.206 -0.172 0.922 -0.206 -0.172 -0.105 -0.060 -0.431 0.000
C 1.858 -0.329 0.982 1.858 -0.329 0.982 0.007 -0.008 -0.022 0.000
C 1.512 -1.008 2.086 1.512 -1.008 2.086 0.000 0.001 0.017 0.000
N 0.325 -1.678 2.282 0.325 -1.678 2.282 0.000 0.004 -0.021 0.000
N -0.071 0.842 -0.001 -0.071 0.842 -0.001 -0.044 0.040 0.006 0.000
C -1.372 0.594 0.261 -1.372 0.594 0.261 0.025 0.025 0.005 0.000
C -2.270 1.799 0.361 -2.270 1.799 0.361 0.001 -0.027 -0.008 0.000
O -1.806 -0.545 0.403 -1.806 -0.545 0.403 -0.022 -0.018 0.002 0.000
H -0.429 -0.699 -3.802 -0.429 -0.699 -3.802 -0.166 -0.058 -0.044 0.000
H -0.854 -0.829 -2.005 -0.854 -0.829 -2.005 0.209 0.078 0.089 0.000
H 1.780 0.124 -3.324 1.780 0.124 -3.324 2.480 0.903 -2.694 0.000
H 0.358 -1.131 -0.312 0.358 -1.131 -0.312 -0.012 -0.005 0.019 0.000
H 2.832 0.126 0.901 2.832 0.126 0.901 0.016 0.012 -0.001 0.000
H 2.220 -1.097 2.899 2.220 -1.097 2.899 -0.008 0.002 -0.012 0.000
H -0.473 -1.439 1.709 -0.473 -1.439 1.709 0.004 -0.006 0.008 0.000
H 0.101 -1.930 3.225 0.101 -1.930 3.225 -0.003 -0.002 0.007 0.000
H 0.258 1.792 -0.022 0.258 1.792 -0.022 0.004 -0.021 -0.003 0.000
H -2.998 1.747 -0.447 -2.998 1.747 -0.447 0.002 0.002 0.005 0.000
H -1.730 2.739 0.295 -1.730 2.739 0.295 0.004 0.009 0.001 0.000
H -2.812 1.752 1.302 -2.812 1.752 1.302 0.001 0.004 -0.003 0.000

Sum of the work: 0.304 eV. Energy above the relaxed shape: 0.293 eV